Calculated proton affinities (gas phase, 298.15 K, ±2 kJ/mol)

COC(Cc1ccc(C#N)cc1)OC:

ion formed                 atom  proton affinity (kJ/mol)
COC(Cc1ccc(C#[NH+])cc1)OC  N     834.5
COC(Cc1ccc(C#N)cc1)[OH+]C  O     819.4

COCC(=O)OC:

ion formed      atom  proton affinity (kJ/mol)
COCC(=[OH+])OC  O     851.7
COC(=O)C[OH+]C  O     827.8
COCC(=O)[OH+]C  O     772.9

COC(CSC)=NCCN:

ion formed          atom  proton affinity (kJ/mol)
COC(CSC)=[NH+]CCN   N     994.0
COC(CSC)=NCC[NH3+]  N     971.0
COC(C[SH+]C)=NCCN   S     870.0

CS(=O)(=O)CNC(=O)NCc1ccccc1:

ion formed                       atom  proton affinity (kJ/mol)
CS(=O)(=O)CNC(=[OH+])NCc1ccccc1  O     914.9

N#CCCCCC[N+](=O)[O-]:

ion formed                atom  proton affinity (kJ/mol)
[NH+]#CCCCCC[N+](=O)[O-]  N     814.7

CSN1CCN(Br)CC1:

ion formed          atom  proton affinity (kJ/mol)
CS[NH+]1CCN(Br)CC1  N     903.1
CSN1CC[NH+](Br)CC1  N     894.3
C[SH+]N1CCN(Br)CC1  S     837.0